# Conformers, calculated (gas phase, atoms numbered as in the SMILES, hydrogens last, from a machine-learned potential, ±0.1 kcal/mol)

## O=C(O)Cc1ccc(C(F)F)cc1

| conformer | shape | relative energy (kcal/mol) |
| --- | --- | --- |
| 1 | O1-C2-O3-H14 2°; O1-C2-C4-C5 -91°; C2-C4-C5-C6 73°; C7-C8-C9-F10 157° | 0.00 |
| 2 | O1-C2-O3-H14 2°; O1-C2-C4-C5 -93°; C2-C4-C5-C6 81°; C7-C8-C9-F10 -32° | 0.05 |
| 3 | O1-C2-O3-H14 0°; O1-C2-C4-C5 0°; C2-C4-C5-C6 90°; C7-C8-C9-F10 31° | 0.20 |
| 4 | O1-C2-O3-H14 -180°; O1-C2-C4-C5 176°; C2-C4-C5-C6 90°; C7-C8-C9-F10 34° | 3.75 |
| 5 | O1-C2-O3-H14 -180°; O1-C2-C4-C5 0°; C2-C4-C5-C6 89°; C7-C8-C9-F10 32° | 5.37 |

## COCOC(=O)[C@@H](O)S(C)(=O)=O

| conformer | shape | relative energy (kcal/mol) |
| --- | --- | --- |
| 1 | C1-O2-C3-O4 69°; O2-C3-O4-C5 -165°; C3-O4-C5-O6 -10°; O4-C5-C7-O8 174°; C5-C7-O8-H19 15°; hydrogen bond O8-H···O6 2.04 Å | 0.00 |
| 2 | C1-O2-C3-O4 72°; O2-C3-O4-C5 -163°; C3-O4-C5-O6 -9°; O4-C5-C7-O8 155°; C5-C7-O8-H19 19°; hydrogen bond O8-H···O6 2.12 Å | 1.28 |
| 3 | C1-O2-C3-O4 -70°; O2-C3-O4-C5 -175°; C3-O4-C5-O6 -3°; O4-C5-C7-O8 174°; C5-C7-O8-H19 14°; hydrogen bond O8-H···O6 2.03 Å | 1.80 |

## O=C(Nc1ccccc1)Nc1ccc2[nH]cnc2c1

| conformer | shape | relative energy (kcal/mol) |
| --- | --- | --- |
| 1 | O1-C2-N3-C4 -2°; C2-N3-C4-C5 -3°; O1-C2-N10-C11 -171°; C2-N10-C11-C12 114° | 0.00 |
| 2 | O1-C2-N3-C4 -1°; C2-N3-C4-C5 171°; O1-C2-N10-C11 -173°; C2-N10-C11-C12 -70° | 0.09 |
| 3 | O1-C2-N3-C4 -177°; C2-N3-C4-C5 -54°; O1-C2-N10-C11 1°; C2-N10-C11-C12 -18° | 0.71 |
| 4 | O1-C2-N3-C4 -3°; C2-N3-C4-C5 -167°; O1-C2-N10-C11 -3°; C2-N10-C11-C12 19° | 1.33 |
| 5 | O1-C2-N3-C4 -1°; C2-N3-C4-C5 177°; O1-C2-N10-C11 0°; C2-N10-C11-C12 178° | 1.97 |